Conformers (computed, gas phase, atoms numbered as in the SMILES, hydrogens last, ±0.1 kcal/mol)

O=C(O)CN(c1cncc(OC(F)(F)F)n1)c1nn[nH]c1[N+](=O)[O-]

conformer	shape	energy above the lowest (kcal/mol)
1	O1-C2-O3-H25 0°; O1-C2-C4-N5 19°; C2-C4-N5-C6 80°; C4-N5-C6-C7 168°; C9-C10-O11-C12 -180°	0.00
2	O1-C2-O3-H25 -1°; O1-C2-C4-N5 -9°; C2-C4-N5-C6 -92°; C4-N5-C6-C7 16°; C9-C10-O11-C12 180°	0.07
3	O1-C2-O3-H25 -1°; O1-C2-C4-N5 19°; C2-C4-N5-C6 74°; C4-N5-C6-C7 172°; C9-C10-O11-C12 178°	1.15
4	O1-C2-O3-H25 0°; O1-C2-C4-N5 -1°; C2-C4-N5-C6 66°; C4-N5-C6-C7 -150°; C9-C10-O11-C12 97°	2.09
5	O1-C2-O3-H25 0°; O1-C2-C4-N5 -1°; C2-C4-N5-C6 71°; C4-N5-C6-C7 -167°; C9-C10-O11-C12 -4°	2.96

C=CC1=NOCC1

conformer	shape	energy above the lowest (kcal/mol)
1	C1-C2-C3-N4 178°	0.00
2	C1-C2-C3-N4 -13°	3.33

C=C(C)CC(=S)OCc1cccs1

conformer	shape	energy above the lowest (kcal/mol)
1	C1-C2-C4-C5 126°; C2-C4-C5-S6 115°; C4-C5-O7-C8 170°; C5-O7-C8-C9 -83°; O7-C8-C9-C10 108°	0.00
2	C1-C2-C4-C5 122°; C2-C4-C5-S6 -85°; C4-C5-O7-C8 -171°; C5-O7-C8-C9 88°; O7-C8-C9-C10 -97°	0.19
3	C1-C2-C4-C5 116°; C2-C4-C5-S6 111°; C4-C5-O7-C8 179°; C5-O7-C8-C9 -179°; O7-C8-C9-C10 104°	0.79
4	C1-C2-C4-C5 102°; C2-C4-C5-S6 -101°; C4-C5-O7-C8 -177°; C5-O7-C8-C9 174°; O7-C8-C9-C10 -106°	0.91
5	C1-C2-C4-C5 -111°; C2-C4-C5-S6 90°; C4-C5-O7-C8 177°; C5-O7-C8-C9 -176°; O7-C8-C9-C10 98°	0.96

O=S(=O)(c1cnco1)[C@@H]1C[C@H](/N=N/[C@H]2CCCOC2)OCS1

conformer	shape	energy above the lowest (kcal/mol)
1	O1-S2-C4-C5 10°; O1-S2-C9-C10 -50°; C10-C11-N12-N13 89°; N12-N13-C14-C15 111°; S2 on C9 equatorial; N12 on C11 equatorial; N13 on C14 equatorial	0.00
2	O1-S2-C4-C5 -138°; O1-S2-C9-C10 -47°; C10-C11-N12-N13 93°; N12-N13-C14-C15 -4°; S2 on C9 equatorial; N12 on C11 equatorial; N13 on C14 equatorial	0.61
3	O1-S2-C4-C5 -145°; O1-S2-C9-C10 59°; C10-C11-N12-N13 95°; N12-N13-C14-C15 109°	1.68
4	O1-S2-C4-C5 140°; O1-S2-C9-C10 42°; C10-C11-N12-N13 88°; N12-N13-C14-C15 114°; S2 on C9 equatorial; N12 on C11 equatorial; N13 on C14 equatorial	1.75